Enthalpies of isomers, computed (isolated molecules, 298.15 K)

**C11H21NO2 (±1 kJ/mol)**

isomer	relative enthalpy (kJ/mol)
C[C@H](O)[C@@H]1CCC[C@H](C(N)=O)CCC1	0.0
C[C@H](O)[C@@H]1CCC[C@@H](C(N)=O)CCC1	4.8

**C6H11NO3S (±0.9 kJ/mol)**

isomer	relative enthalpy (kJ/mol)
C[S@](=O)[C@@H]1C(=O)N[C@H]1CCO	0.0
C[S@](=O)[C@@H]1C(=O)N[C@@H]1CCO	9.0
C[S@](=O)[C@H]1C(=O)N[C@@H]1CCO	8.8
C[S@](=O)[C@H]1C(=O)N[C@H]1CCO	22.5

**C9H14O3 (±0.9 kJ/mol)**

isomer	relative enthalpy (kJ/mol)
CCCC(=O)/C=C(\O)CC(C)=O	0.0
CCCC(=O)/C=C(/O)CC(C)=O	24.5

**C6H9NOSi (±0.8 kJ/mol)**

isomer	relative enthalpy (kJ/mol)
CC#C/C=N/C(=O)C[SiH3]	1.4
CC#C/C=N\C(=O)C[SiH3]	0.0

**C7H10O3SSi (±2 kJ/mol)**

isomer	relative enthalpy (kJ/mol)
O=S(=O)(OC[SiH3])c1ccccc1	201.0
CC(=O)OCO[SiH2]c1cccs1	0.0
O=C(OC[SiH3])OCc1cccs1	168.1
COS(=O)(=O)c1cccc([SiH3])c1	191.9

**C10H7NO2 (±2 kJ/mol)**

isomer	relative enthalpy (kJ/mol)
O=C(O)c1cccc2ccncc12	0.0
C#Cc1cccc(/C=C/[N+](=O)[O-])c1	522.5